Molecules relaxed and distorted: calculated positions (bohr); atoms in the order of the SMILES, hydrogens last

C=C(C)[C@H]1CC[C@H]([C@H]2CO2)C1=O

Relaxed:
atom x y z
C1 3.118 4.051 1.851
C2 0.965 3.778 0.567
C3 -1.069 5.751 0.626
C4 0.373 1.475 -1.035
C5 2.551 -0.366 -1.489
C6 2.432 -2.234 0.732
C7 -0.402 -2.646 1.149
C8 -1.406 -4.745 -0.502
C9 -3.977 -4.821 -1.499
O10 -1.894 -4.100 -3.087
C11 -1.591 -0.133 0.361
O12 -3.748 0.468 0.791
H13 4.606 2.653 1.816
H14 3.446 5.727 2.971
H15 -2.851 4.945 1.265
H16 -1.394 6.493 -1.273
H17 -0.547 7.310 1.860
H18 -0.497 2.122 -2.791
H19 4.369 0.579 -1.645
H20 2.207 -1.380 -3.246
H21 3.270 -1.402 2.418
H22 3.424 -3.994 0.331
H23 -0.894 -3.054 3.109
H24 -0.424 -6.534 -0.280
H25 -4.798 -6.636 -1.958
H26 -5.267 -3.305 -1.045

0.2496 hartree higher:
atom x y z
C1 3.136 3.995 1.971
C2 1.054 3.632 0.533
C3 -1.147 5.666 0.665
C4 0.279 1.425 -0.926
C5 2.538 -0.232 -1.394
C6 2.494 -2.421 0.882
C7 -0.404 -2.679 1.476
C8 -1.061 -4.702 -0.749
C9 -3.896 -4.686 -1.531
O10 -1.870 -4.315 -2.829
C11 -1.778 -0.101 0.505
O12 -3.688 0.403 0.677
H13 4.530 2.678 1.894
H14 3.253 5.496 2.898
H15 -2.809 4.866 1.092
H16 -1.482 6.440 -1.395
H17 -0.468 7.387 1.982
H18 -0.506 1.934 -2.974
H19 4.343 0.501 -1.413
H20 2.283 -1.349 -3.539
H21 3.143 -1.409 2.453
H22 3.390 -4.029 0.132
H23 -0.762 -3.061 3.279
H24 -0.543 -6.603 -0.185
H25 -4.648 -6.666 -1.945
H26 -5.207 -3.193 -1.071

[SiH3]CC([SiH3])=S

Relaxed:
atom x y z
Si1 0.662 -3.427 0.793
C2 -0.233 -1.174 -1.834
C3 0.765 1.375 -1.200
Si4 -1.056 3.545 0.978
S5 3.491 2.409 -2.198
H6 -0.197 -2.365 3.226
H7 -0.573 -5.889 0.366
H8 3.429 -3.718 0.835
H9 0.583 -1.883 -3.589
H10 -2.294 -1.170 -1.964
H11 -1.612 5.899 -0.395
H12 -3.451 2.328 1.748
H13 0.486 4.072 3.232

0.0692 hartree higher:
atom x y z
Si1 0.462 -3.567 1.086
C2 -0.132 -1.233 -1.656
C3 0.787 1.639 -1.160
Si4 -1.093 3.403 1.056
S5 3.279 2.667 -2.293
H6 -0.162 -2.259 3.405
H7 -0.394 -5.666 0.321
H8 3.555 -3.508 0.841
H9 0.817 -1.953 -3.394
H10 -2.244 -1.074 -1.956
H11 -1.683 5.556 -0.328
H12 -3.398 2.595 1.775
H13 0.230 4.058 3.388

CC(=O)N/C=N\C(=O)CCO

0.0903 hartree higher:
atom x y z
C1 4.896 5.667 -0.070
C2 2.206 5.164 -0.597
O3 0.913 6.582 -1.556
N4 1.753 2.677 -0.426
C5 -0.742 1.761 -0.870
N6 -1.730 -0.429 -0.834
C7 -0.133 -2.491 0.160
O8 1.826 -2.057 0.894
C9 -1.411 -5.076 0.374
C10 -4.162 -4.847 1.097
O11 -5.765 -3.802 -0.544
H12 5.394 4.958 1.851
H13 5.469 7.573 -0.288
H14 6.356 4.447 -1.358
H15 2.899 1.357 0.193
H16 -2.035 3.203 -1.459
H17 -0.304 -5.969 1.454
H18 -1.342 -5.809 -1.476
H19 -4.775 -6.932 1.708
H20 -4.270 -3.669 3.070
H21 -4.909 -2.296 -1.054

Relaxed:
atom x y z
C1 5.068 5.557 -0.086
C2 2.359 5.089 -0.777
O3 0.928 6.669 -1.580
N4 1.593 2.579 -0.406
C5 -0.787 1.801 -0.929
N6 -1.698 -0.454 -0.672
C7 -0.142 -2.398 0.259
O8 2.052 -2.123 0.927
C9 -1.425 -4.933 0.368
C10 -4.187 -4.832 1.193
O11 -5.793 -3.843 -0.686
H12 5.398 5.031 1.877
H13 5.499 7.538 -0.363
H14 6.299 4.400 -1.264
H15 2.773 1.235 0.287
H16 -2.005 3.284 -1.644
H17 -0.314 -6.131 1.619
H18 -1.353 -5.746 -1.529
H19 -4.834 -6.745 1.576
H20 -4.349 -3.753 2.953
H21 -5.081 -2.222 -1.124